## Geometry, computed (isolated molecules, Å, at the energy minimum)

23
C7H10N2O4
H 0.154 0.651 -0.450
O -0.758 -2.288 -0.581
H 2.414 -2.155 0.080
O 0.968 -1.186 -1.549
C -0.499 0.269 -2.372
H -1.767 2.457 0.908
N 0.080 -0.842 -2.638
C 1.219 -1.322 1.643
H -1.148 0.672 -3.136
C -0.951 2.824 0.285
H -0.224 -0.554 3.113
H -1.049 3.900 0.190
O -1.745 2.676 -1.972
H -0.972 -1.176 1.543
H 1.258 -3.286 0.810
H -0.011 2.564 0.766
C -0.092 -0.853 2.082
C 0.395 -1.957 -0.603
H 2.012 -1.350 2.380
C 1.406 -2.261 0.475
N -0.396 1.004 -1.224
C -1.083 2.202 -1.078
O 0.788 0.010 1.327
SMILES: CC(=O)N/C=N\OC(=O)C[C@@H]1CO1

24
C13H9NO
H 2.251 -2.427 1.010
H -3.344 -1.063 -0.215
H 0.370 1.987 -0.232
H 3.727 -0.460 0.803
C -2.281 -1.140 -0.033
C -0.391 -2.485 0.600
C -1.732 -2.382 0.346
H -3.481 2.066 -1.800
C 2.126 0.885 0.255
C 2.666 -0.376 0.620
H -3.125 0.404 -2.081
C 1.846 -1.463 0.734
C 0.454 -1.355 0.491
C 3.750 2.951 0.031
C 0.775 1.021 0.021
H 0.044 -3.433 0.888
C -2.135 1.288 -0.505
O -1.861 2.343 0.035
H -2.376 -3.246 0.437
C 2.999 2.012 0.133
H 4.404 3.783 -0.059
C -0.094 -0.094 0.131
N -3.096 1.199 -1.471
C -1.495 -0.016 -0.138
SMILES: C#Cc1ccc2cccc(C(N)=O)c2c1

23
C9H11FN2
N -0.581 1.442 -3.112
H -1.497 2.194 0.043
C 0.499 0.538 0.973
C 0.822 0.312 -1.521
C -1.673 -0.632 1.639
H 0.963 0.199 -3.660
C 0.134 0.876 -0.450
H -2.012 -1.481 2.225
H 1.653 -0.360 -1.353
H 0.165 1.337 1.634
C -1.237 1.976 -2.080
N 0.299 -1.910 1.515
C 0.434 0.625 -2.816
H 1.577 0.448 1.071
C -0.924 1.728 -0.748
H 2.311 -1.330 0.994
C 1.682 -2.198 1.201
H 2.112 -2.753 2.032
C -0.190 -0.743 1.400
H -2.056 2.639 -2.331
H 1.701 -2.854 0.331
H -2.209 -0.593 0.689
F -1.973 0.540 2.325
SMILES: C/N=C(/CF)Cc1ccncc1

23
C9H11FN2
N -1.645 0.797 -1.381
H 3.165 -1.002 2.695
H -1.150 0.975 1.605
C 2.045 0.004 1.162
C 0.822 0.578 0.838
C -2.608 -0.051 -2.072
H -2.698 -1.032 -1.599
C 0.093 -0.033 3.039
C 0.010 -0.951 -1.829
H -0.669 -0.059 3.807
C 2.217 -0.554 2.424
C -0.177 0.549 1.809
H 0.121 2.189 -0.387
N 1.269 -0.581 3.363
H 1.486 1.282 -1.069
F 1.386 -1.067 -1.770
H 2.852 -0.016 0.443
H -2.333 -0.203 -3.119
H -3.581 0.429 -2.045
H -0.289 -1.060 -2.872
C 0.554 1.199 -0.512
C -0.448 0.378 -1.279
H -0.423 -1.771 -1.253
SMILES: C/N=C(\CF)Cc1ccncc1

37
C12H19ClN2O2S
H 0.755 1.417 1.933
C -0.776 3.475 3.012
H -0.715 -1.826 -2.982
C 4.749 -2.975 -3.356
S 3.329 -3.923 -3.621
H 5.724 -3.376 -3.582
H 0.667 -0.799 -3.527
C -1.114 2.507 1.892
H -0.455 0.832 -0.108
H -1.096 3.078 3.974
N -2.128 -0.004 0.755
H -2.380 -0.521 1.591
C -2.920 1.223 0.693
H -1.126 -1.956 -0.715
C -0.068 -1.780 -0.504
Cl -0.583 0.369 3.533
H -3.975 0.950 0.702
H 0.298 3.661 3.064
H 0.453 -2.737 -0.457
N 4.548 -1.787 -2.878
H -3.158 3.141 1.658
H 2.870 -0.631 -2.252
O 1.049 -2.747 -2.986
C 0.322 -1.538 -2.804
C -0.315 1.208 1.955
C 3.203 -1.561 -2.678
H -1.279 4.428 2.853
C 0.093 -1.020 0.791
C -2.609 2.210 1.815
H -2.717 1.693 -0.274
C 2.393 -2.603 -3.025
O 0.491 -0.984 -1.552
H -2.939 1.797 2.771
H 1.152 -0.804 0.949
H -0.812 2.961 0.939
C -0.701 0.277 0.804
H -0.232 -1.657 1.615
SMILES: C[C@@H]1CCN[C@H](CCOCOc2cncs2)[C@@H]1Cl